## Calculated heats of reaction (gas phase, 298.15 K, ±0.5 to 1.2 kcal/mol)

reaction	ΔH (kcal/mol)
CC(=O)NCCOS(=O)(=O)O + water (O) → CC(=O)NCCO + O=S(=O)(O)O	6.2
CCOc1c(NB(O)O)cc(S)c(NO)c1Sc1cc(F)ncn1 + chlorine (ClCl) → CC(Cl)Oc1c(NB(O)O)cc(S)c(NO)c1Sc1cc(F)ncn1 + hydrogen chloride (Cl)	-32.1
CC(=O)OCC(=O)C=CCCl + water (O) → CC(=O)OCC(=O)C=CCO + hydrogen chloride (Cl)	5.2
CCc1c[nH]c(C(C)(C)C)n1 + chlorine (ClCl) → CCc1nc(C(C)(C)C)[nH]c1Cl + hydrogen chloride (Cl)	-27.3
C#CC(CO)CO + chlorine (ClCl) → C#CC(Cl)(CO)CO + hydrogen chloride (Cl)	-28.8
CSC1CCN(O)C1 + chlorine (ClCl) → CSC1CCN(O)C1Cl + hydrogen chloride (Cl)	-33.1
NCC([SiH3])CCO + methane (C) → 1-propanol (CCCO) + NCC[SiH3]	3.8
CCCCCC=O + water (O) → CCCCCC(O)O	-6.4
CC(C)(C)C1COC(CO)C1 + chlorine (ClCl) → CC(C)(C)C1COC(C(O)Cl)C1 + hydrogen chloride (Cl)	-33.8
CC(C)(CNN)C1(C=NO)CC1 + methane (C) → CC(C)(C)C1(C=NO)CC1 + CNN	5.0
CC(=O)Oc1nc2ccc(Br)cc2[nH]1 + chlorine (ClCl) → CC(=O)Oc1nc2cc(Cl)c(Br)cc2[nH]1 + hydrogen chloride (Cl)	-26.5
C#Cc1oc(C(C)C)cc1Cc1ccccc1 + nitric acid (O[N+](=O)[O-]) → C#Cc1oc(C(C)C)cc1Cc1ccccc1[N+](=O)[O-] + water (O)	-28.6